**Computed geometry (gas phase, Å, at the energy minimum)**

CO[C@@H]1C[C@@H](C(N)=O)C[C@]1(O)Cl, C7H12ClNO3:

24
C7H12ClNO3
C 2.862 1.784 0.278
O 1.823 0.870 0.582
C 0.673 1.024 -0.218
C -0.553 0.714 0.645
C -0.704 -0.841 0.612
C -2.122 -1.209 0.240
N -2.949 -1.510 1.264
O -2.512 -1.204 -0.922
C 0.290 -1.320 -0.462
C 0.550 -0.070 -1.290
O -0.500 0.262 -2.132
Cl 2.041 -0.254 -2.273
H 2.520 2.813 0.415
H 3.669 1.580 0.977
H 3.225 1.656 -0.741
H 0.630 2.014 -0.675
H -1.432 1.187 0.211
H -0.408 1.091 1.653
H -0.454 -1.267 1.582
H -2.627 -1.517 2.211
H -3.913 -1.708 1.065
H 1.224 -1.621 0.006
H -0.087 -2.134 -1.076
H -1.245 -0.340 -1.955

Rotational constants (GHz): 1.435, 0.576, 0.469

CO[C@@H]1C[C@H](C(N)=O)C[C@@]1(O)Cl, C7H12ClNO3:

24
C7H12ClNO3
C 2.046 -2.496 -0.786
O 1.677 -1.130 -0.637
C 0.292 -0.909 -0.513
C -0.097 0.415 -1.164
C -1.354 0.913 -0.403
C -1.278 2.408 -0.141
N -0.433 2.788 0.850
O -1.927 3.203 -0.795
C -1.452 0.026 0.864
C -0.116 -0.680 0.949
O 0.818 0.147 1.558
Cl -0.242 -2.236 1.862
H 1.792 -3.080 0.097
H 3.120 -2.509 -0.939
H 1.553 -2.928 -1.660
H -0.277 -1.747 -0.922
H 0.735 1.106 -1.030
H -0.274 0.310 -2.231
H -2.242 0.781 -1.016
H 0.164 2.123 1.314
H -0.297 3.771 0.994
H -2.237 -0.716 0.740
H -1.653 0.582 1.777
H 1.683 -0.139 1.230

Rotational constants (GHz): 1.402, 0.541, 0.466

N#CCCC(=O)NCCN, C6H11N3O:

21
C6H11N3O
N -2.230 0.903 -0.898
C -2.150 -0.240 -0.749
C -1.959 -1.680 -0.557
C -0.476 -2.049 -0.676
C 0.294 -1.324 0.413
O 0.073 -1.564 1.589
N 1.187 -0.404 -0.019
C 1.707 0.605 0.885
C 0.809 1.836 0.843
N 0.677 2.308 -0.538
H -2.316 -1.944 0.438
H -2.557 -2.214 -1.293
H -0.371 -3.119 -0.512
H -0.102 -1.807 -1.670
H 1.110 -0.101 -0.977
H 2.717 0.864 0.570
H 1.742 0.174 1.882
H 1.218 2.605 1.500
H -0.170 1.559 1.235
H 1.090 3.220 -0.659
H -0.295 2.370 -0.807

Rotational constants (GHz): 1.672, 1.131, 0.784

C=C[C@@H](CCC(C)=O)OC(C)=O, C9H14O3:

26
C9H14O3
C 3.186 -1.361 -0.768
C 2.204 -1.482 0.121
C 0.922 -0.711 0.120
C 0.760 0.097 1.401
C -0.596 0.772 1.519
C -1.739 -0.214 1.658
C -3.113 0.305 1.339
O -1.545 -1.354 2.020
O 0.931 0.183 -1.013
C -0.212 0.317 -1.706
C -0.003 1.202 -2.899
O -1.258 -0.199 -1.400
H 4.079 -1.961 -0.685
H 3.117 -0.665 -1.591
H 2.295 -2.187 0.939
H 0.080 -1.393 0.010
H 0.891 -0.585 2.241
H 1.559 0.838 1.442
H -0.622 1.406 2.410
H -0.795 1.435 0.676
H -3.867 -0.402 1.670
H -3.179 0.434 0.258
H -3.274 1.279 1.801
H 0.391 2.164 -2.579
H 0.731 0.748 -3.562
H -0.944 1.334 -3.421

Rotational constants (GHz): 1.182, 0.723, 0.515

Cc1c[nH]nc1[C@@](C)(c1cnncc1C(F)F)C(C)C, C14H18F2N4:

38
C14H18F2N4
C 2.081 2.181 0.168
C 2.149 0.795 -0.388
C 3.114 0.309 -1.240
N 2.789 -0.971 -1.518
N 1.664 -1.366 -0.906
C 1.262 -0.302 -0.211
C -0.008 -0.336 0.618
C 0.403 -0.127 2.084
C -0.921 0.793 0.134
C -1.517 1.682 1.043
N -2.316 2.694 0.728
N -2.609 2.922 -0.553
C -2.097 2.112 -1.468
C -1.251 1.032 -1.191
C -0.776 0.236 -2.377
F 0.038 1.016 -3.143
F -1.848 -0.084 -3.155
C -0.763 -1.697 0.470
C -0.053 -2.849 1.179
C -2.206 -1.619 0.969
H 2.816 2.818 -0.321
H 2.286 2.203 1.238
H 1.100 2.629 0.010
H 3.985 0.780 -1.662
H 3.274 -1.617 -2.112
H 1.180 -0.842 2.343
H 0.802 0.873 2.244
H -0.433 -0.273 2.767
H -1.342 1.584 2.104
H -2.376 2.333 -2.489
H -0.243 -0.676 -2.141
H -0.788 -1.936 -0.594
H 1.000 -2.903 0.915
H -0.523 -3.788 0.890
H -0.145 -2.759 2.261
H -2.818 -0.939 0.380
H -2.659 -2.608 0.914
H -2.252 -1.298 2.011

Rotational constants (GHz): 0.422, 0.340, 0.297

CS(=O)(=O)Cn1ncc2c(S)cnnc21, C7H8N4O2S2:

23
C7H8N4O2S2
C 2.033 -2.208 -1.804
S 1.439 -0.626 -2.309
O 2.293 -0.128 -3.345
O 0.022 -0.711 -2.489
C 1.740 0.435 -0.881
N 0.805 0.219 0.175
N 0.875 -0.881 0.964
C -0.201 -0.877 1.728
C -1.020 0.247 1.432
C -2.220 0.823 1.844
S -3.177 0.091 3.106
C -2.560 1.997 1.175
N -1.828 2.582 0.209
N -0.689 2.054 -0.196
C -0.336 0.924 0.412
H 3.105 -2.148 -1.640
H 1.811 -2.877 -2.632
H 1.509 -2.513 -0.903
H 2.761 0.280 -0.540
H 1.611 1.447 -1.262
H -0.347 -1.660 2.452
H -4.152 1.007 3.087
H -3.472 2.525 1.415

Rotational constants (GHz): 1.188, 0.277, 0.248